# Computed isomers (isolated molecules, 298.15 K)

## C10H15NO2 (±2 kJ/mol)

isomer: enthalpy above the lowest of these (kJ/mol)
- C=C[C@@H]1CCC(=O)[C@H](NC(C)=O)C1: 0
- CC(=O)Nc1ccc(C(C)(C)C)o1: 2
- NC[C@@H](O)[C@H](O)Cc1ccccc1: 17
- CCO/C=C/c1occc1CCN: 156
- CC(C)(C)/C=C/C=C/C=C/[N+](=O)[O-]: 380

## C7H12N2 (±0.8 kJ/mol)

- C/N=C(/CC#N)C(C)C: 0
- C/N=C(\CC#N)C(C)C: 1

## C7H14OSi (±0.8 kJ/mol)

- [SiH3][C@@H]1CC[C@@H]([C@@H]2CO2)C1: 0
- [SiH3][C@@H]1CC[C@H]([C@H]2CO2)C1: 0
- [SiH3][C@@H]1CC[C@H]([C@@H]2CO2)C1: 0
- [SiH3][C@@H]1CC[C@@H]([C@H]2CO2)C1: 1

## C9H11NO3 (±2 kJ/mol)

- C=C/C=C(\C(N)=O)C(=O)CC(C)=O: 0
- CN(C)C(=O)CC(=O)c1ccco1: 17
- C=C/C=C(\C(=O)C1CCC1)[N+](=O)[O-]: 409
- C=C/C=C(/C(=O)[N+](=O)[O-])C1CCC1: 411